Heats of reaction (computed, isolated molecules, 298.15 K, ±0.6 kcal/mol)

| reaction | type | reaction enthalpy (kcal/mol) | Gibbs energy of reaction (kcal/mol) |
| --- | --- | --- | --- |
| CCc1ccc(CO)cn1 + C (methane) = CCc1ccc(C)cn1 + CO (methanol) | exchange of groups with methane | 4.6 | 2.1 |
| CC(C)CNC[N+](=O)[O-] + 3 [H][H] (hydrogen) = CC(C)CNCN + 2 O (water) | reduction of the nitro group with hydrogen | -100.9 | -97.6 |
| COc1ccc(N)cn1 + ClCl (chlorine) = COc1ncc(N)cc1Cl + Cl (hydrogen chloride) | chlorination of the aromatic ring | -27.3 | -26.8 |
| CP(C)C(=O)CC1CC1 + [H][H] (hydrogen) = CCCCC(=O)P(C)C | opening of the three-membered ring with hydrogen | -37.1 | -29.2 |
| OOCCC1CO1 + C (methane) = CC1CO1 (methyloxirane) + CCOO | exchange of groups with methane | 4.5 | 1.0 |
| C=Cc1cc(S)n[nH]1 + ClCl (chlorine) = C=Cc1[nH]nc(S)c1Cl + Cl (hydrogen chloride) | chlorination of the aromatic ring | -26.6 | -26.3 |